## Bond lengths and angles (calculated, gas phase, atoms numbered as in the SMILES, hydrogens last)

### C[C@H]1C[C@H]2CCN[C@@]2(N(C(=O)c2ccccc2)C(C)(C)C)O1

bond: length (Å)
- C1-C2: 1.507
- C2-C3: 1.514
- C3-C4: 1.530
- C4-C5: 1.526
- C5-C6: 1.532
- C6-N7: 1.465
- N7-C8: 1.449
- C8-N9: 1.475
- N9-C10: 1.388
- C10=O11: 1.219
- C10-C12: 1.501
- C12:C13: 1.395
- C13:C14: 1.387
- C14:C15: 1.394
- C15:C16: 1.389
- C16:C17: 1.393
- N9-C18: 1.503
- C18-C19: 1.533
- C18-C20: 1.529
- C18-C21: 1.529
- C8-O22: 1.416
- O22-C2: 1.427
- C8-C4: 1.584
- C17:C12: 1.392

angle: value (degrees)
- C1-C2-C3: 116.3
- C1-C2-O22: 108.4
- C3-C2-O22: 102.4
- C2-C3-C4: 102.4
- C3-C4-C5: 114.4
- C3-C4-C8: 103.9
- C5-C4-C8: 103.8
- C4-C5-C6: 102.5
- C5-C6-N7: 105.4
- C6-N7-C8: 106.2
- N7-C8-N9: 111.9
- N7-C8-O22: 107.2
- N7-C8-C4: 107.3
- N9-C8-O22: 109.2

### C[C@H]1C[C@@H]2CCN[C@]2(N(C(=O)c2ccccc2)C(C)(C)C)O1

bond: length (Å)
- C1-C2: 1.509
- C2-C3: 1.514
- C3-C4: 1.520
- C4-C5: 1.538
- C5-C6: 1.541
- C6-N7: 1.464
- N7-C8: 1.452
- C8-N9: 1.472
- N9-C10: 1.384
- C10=O11: 1.226
- C10-C12: 1.493
- C12:C13: 1.392
- C13:C14: 1.391
- C14:C15: 1.390
- C15:C16: 1.393
- C16:C17: 1.388
- N9-C18: 1.512
- C18-C19: 1.533
- C18-C20: 1.532
- C18-C21: 1.527
- C8-O22: 1.417
- O22-C2: 1.434
- C8-C4: 1.565
- C17:C12: 1.394

angle: value (degrees)
- C1-C2-C3: 115.8
- C1-C2-O22: 109.0
- C3-C2-O22: 104.3
- C2-C3-C4: 102.2
- C3-C4-C5: 115.4
- C3-C4-C8: 103.2
- C5-C4-C8: 103.2
- C4-C5-C6: 104.9
- C5-C6-N7: 106.2
- C6-N7-C8: 104.2
- N7-C8-N9: 113.0
- N7-C8-O22: 108.7
- N7-C8-C4: 108.2
- N9-C8-O22: 108.6

### C[C@H]1C[C@@H]2CCN[C@@]2(N(C(=O)c2ccccc2)C(C)(C)C)O1

bond: length (Å)
- C1-C2: 1.511
- C2-C3: 1.558
- C3-C4: 1.506
- C4-C5: 1.510
- C5-C6: 1.552
- C6-N7: 1.495
- N7-C8: 1.434
- C8-N9: 1.496
- N9-C10: 1.401
- C10=O11: 1.219
- C10-C12: 1.496
- C12:C13: 1.395
- C13:C14: 1.387
- C14:C15: 1.393
- C15:C16: 1.390
- C16:C17: 1.391
- N9-C18: 1.520
- C18-C19: 1.534
- C18-C20: 1.528
- C18-C21: 1.534
- C8-O22: 1.424
- O22-C2: 1.457
- C8-C4: 1.529
- C17:C12: 1.393

angle: value (degrees)
- C1-C2-C3: 113.6
- C1-C2-O22: 107.3
- C3-C2-O22: 107.6
- C2-C3-C4: 98.3
- C3-C4-C5: 135.5
- C3-C4-C8: 102.5
- C5-C4-C8: 106.6
- C4-C5-C6: 97.8
- C5-C6-N7: 108.0
- C6-N7-C8: 108.7
- N7-C8-N9: 116.4
- N7-C8-O22: 117.4
- N7-C8-C4: 101.4
- N9-C8-O22: 103.7

### C[C@H]1C[C@H]2CCN[C@@]2(OC(=O)N2CCCCC2)O[C@H]1C=O

bond: length (Å)
- C1-C2: 1.523
- C2-C3: 1.524
- C3-C4: 1.523
- C4-C5: 1.538
- C5-C6: 1.526
- C6-N7: 1.459
- N7-C8: 1.418
- C8-O9: 1.431
- O9-C10: 1.362
- C10=O11: 1.211
- C10-N12: 1.359
- N12-C13: 1.457
- C13-C14: 1.524
- C14-C15: 1.527
- C15-C16: 1.527
- C16-C17: 1.524
- C8-O18: 1.408
- O18-C19: 1.424
- C19-C20: 1.514
- C20=O21: 1.205
- C19-C2: 1.548
- C8-C4: 1.545
- C17-N12: 1.457

angle: value (degrees)
- C1-C2-C3: 112.8
- C1-C2-C19: 113.4
- C3-C2-C19: 107.9
- C2-C3-C4: 109.6
- C3-C4-C5: 114.5
- C3-C4-C8: 110.1
- C5-C4-C8: 104.0
- C4-C5-C6: 103.7
- C5-C6-N7: 101.5
- C6-N7-C8: 106.5
- N7-C8-O9: 113.3
- N7-C8-O18: 109.9
- N7-C8-C4: 105.3
- O9-C8-O18: 109.0

### C[C@H]1C[C@@H]2CCN[C@]2(OC(=O)N2CCCCC2)O[C@H]1C=O

bond: length (Å)
- C1-C2: 1.523
- C2-C3: 1.523
- C3-C4: 1.524
- C4-C5: 1.538
- C5-C6: 1.543
- C6-N7: 1.465
- N7-C8: 1.417
- C8-O9: 1.425
- O9-C10: 1.364
- C10=O11: 1.212
- C10-N12: 1.357
- N12-C13: 1.457
- C13-C14: 1.524
- C14-C15: 1.527
- C15-C16: 1.527
- C16-C17: 1.524
- C8-O18: 1.419
- O18-C19: 1.428
- C19-C20: 1.523
- C20=O21: 1.207
- C19-C2: 1.522
- C8-C4: 1.527
- C17-N12: 1.459

angle: value (degrees)
- C1-C2-C3: 112.9
- C1-C2-C19: 113.6
- C3-C2-C19: 109.1
- C2-C3-C4: 111.5
- C3-C4-C5: 116.0
- C3-C4-C8: 113.6
- C5-C4-C8: 102.2
- C4-C5-C6: 105.2
- C5-C6-N7: 104.1
- C6-N7-C8: 106.1
- N7-C8-O9: 114.0
- N7-C8-O18: 109.8
- N7-C8-C4: 103.6
- O9-C8-O18: 109.0

### C[C@H]1C[C@@H]2CCO[C@]3(C)CCCC[C@H]3[C@@H]2CO1

bond: length (Å)
- C1-C2: 1.510
- C2-C3: 1.518
- C3-C4: 1.531
- C4-C5: 1.531
- C5-C6: 1.544
- C6-O7: 1.412
- O7-C8: 1.440
- C8-C9: 1.522
- C8-C10: 1.532
- C10-C11: 1.524
- C11-C12: 1.522
- C12-C13: 1.525
- C13-C14: 1.536
- C14-C15: 1.537
- C15-C16: 1.530
- C16-O17: 1.413
- O17-C2: 1.421
- C15-C4: 1.539
- C14-C8: 1.545

angle: value (degrees)
- C1-C2-C3: 112.7
- C1-C2-O17: 107.0
- C3-C2-O17: 109.4
- C2-C3-C4: 112.9
- C3-C4-C5: 112.0
- C3-C4-C15: 109.6
- C5-C4-C15: 113.0
- C4-C5-C6: 112.8
- C5-C6-O7: 112.4
- C6-O7-C8: 117.0
- O7-C8-C9: 103.5
- O7-C8-C10: 107.0
- O7-C8-C14: 113.2
- C9-C8-C10: 110.8